Geometry, computed (gas phase, Å, at the energy minimum)

**O=C(CC1CCC1)/N=C/C(F)(F)F, C8H10F3NO**

23
C8H10F3NO
H -3.020 -1.525 1.653
H 0.079 -2.110 -0.328
O 1.300 0.906 1.261
F 2.332 2.503 -3.459
C -0.822 0.421 0.231
C 0.506 1.110 0.378
C 1.825 2.049 -1.231
C 2.185 3.088 -2.264
C -0.939 -0.808 1.099
F 3.357 3.647 -1.946
N 0.730 2.118 -0.609
H -0.779 -0.541 2.143
H -1.507 -3.815 0.579
H -2.583 -1.655 -0.063
H -1.589 1.162 0.473
F 1.282 4.044 -2.377
H 0.854 -2.182 1.270
C -2.199 -1.690 0.958
C -1.295 -2.925 1.166
H -0.968 0.177 -0.825
H 2.576 1.273 -1.076
C -0.091 -2.051 0.749
H -1.236 -3.197 2.218

Rotational constants (GHz): 2.123, 0.277, 0.274

**O=C(CC1CCC1)/N=C/CCO, C9H15NO2**

27
C9H15NO2
H 3.432 1.145 -2.214
C 1.353 1.262 -1.311
H -0.456 -2.885 1.252
H 1.236 2.546 0.450
H 3.278 3.579 -0.560
H -2.845 -4.065 2.084
H 2.532 3.485 -2.165
C -2.164 -0.872 0.975
O -0.933 -3.474 1.845
H 1.205 -0.010 0.426
C 1.212 2.644 -0.637
H -2.558 0.144 1.057
N -1.171 -1.115 0.213
H 3.348 1.085 -0.443
H 0.363 3.260 -0.922
H -2.449 -3.573 0.436
C 0.825 0.041 -0.600
H 1.159 -0.881 -1.083
H 0.944 1.309 -2.321
O -1.409 0.765 -1.105
C -0.677 -0.010 -0.539
C 2.880 1.489 -1.342
C -2.295 -3.336 1.493
H -3.899 -1.894 1.584
C 2.608 3.002 -1.192
C -2.824 -1.941 1.780
H -2.695 -1.700 2.839

Rotational constants (GHz): 2.342, 0.356, 0.329